Conformers (computed, isolated molecules, atoms numbered as in the SMILES, hydrogens last, ±0.4 kJ/mol)

NC(=O)C(NC(=O)c1ccccc1)C(N)=O:

conformer: shape | energy above the lowest (kJ/mol)
1: H17-N1-C2-O3 161°; N1-C2-C4-N5 -34°; C2-C4-N5-C6 81°; C4-N5-C6-O7 -19°; N5-C6-C8-C9 158°; hydrogen bond N1-H···O7 1.88 Å; hydrogen bond N5-H···O16 2.00 Å; hydrogen bond N15-H···O3 1.91 Å | 0.0
2: H17-N1-C2-O3 156°; N1-C2-C4-N5 173°; C2-C4-N5-C6 152°; C4-N5-C6-O7 15°; N5-C6-C8-C9 -16°; hydrogen bond N1-H···O16 1.91 Å; hydrogen bond N5-H···O3 1.98 Å; hydrogen bond N15-H···O7 1.91 Å | 0.5
3: H17-N1-C2-O3 168°; N1-C2-C4-N5 160°; C2-C4-N5-C6 -60°; C4-N5-C6-O7 -18°; N5-C6-C8-C9 -164°; hydrogen bond N1-H···O16 1.89 Å | 18.4

NC(=O)[C@H](O)NC(=O)c1ccccc1:

1: H15-N1-C2-O3 175°; N1-C2-C4-O5 -175°; C2-C4-O5-H18 -4°; C2-C4-N6-C7 -84°; C4-N6-C7-O8 11°; hydrogen bond N1-H···O8 1.95 Å; hydrogen bond O5-H···O3 1.92 Å | 0.0
2: H15-N1-C2-O3 5°; N1-C2-C4-O5 -174°; C2-C4-O5-H18 -5°; C2-C4-N6-C7 -85°; C4-N6-C7-O8 10°; hydrogen bond N1-H···O8 1.95 Å; hydrogen bond O5-H···O3 1.92 Å | 0.3
3: H15-N1-C2-O3 -167°; N1-C2-C4-O5 -31°; C2-C4-O5-H18 179°; C2-C4-N6-C7 -178°; C4-N6-C7-O8 -6°; hydrogen bond O5-H···O8 2.07 Å | 1.7

NC(=O)CNC(=O)c1ccccc1:

1: H14-N1-C2-O3 175°; N1-C2-C4-N5 69°; C2-C4-N5-C6 -82°; C4-N5-C6-O7 1°; N5-C6-C8-C9 22°; hydrogen bond N1-H···O7 2.02 Å | 0.0
2: H14-N1-C2-O3 175°; N1-C2-C4-N5 68°; C2-C4-N5-C6 -84°; C4-N5-C6-O7 2°; N5-C6-C8-C9 -25°; hydrogen bond N1-H···O7 2.03 Å | 0.8
3: H14-N1-C2-O3 1°; N1-C2-C4-N5 -176°; C2-C4-N5-C6 -173°; C4-N5-C6-O7 -3°; N5-C6-C8-C9 -165° | 2.9

N[C@H](Br)NC(=O)c1ccccc1:

1: H13-N1-C2-Br3 73°; N1-C2-N4-C5 47°; C2-N4-C5-O6 -15°; N4-C5-C7-C8 151°; hydrogen bond N1-H···O6 2.04 Å | 0.0
2: H13-N1-C2-Br3 60°; N1-C2-N4-C5 -157°; C2-N4-C5-O6 8°; N4-C5-C7-C8 -26° | 2.7
3: H13-N1-C2-Br3 -170°; N1-C2-N4-C5 -154°; C2-N4-C5-O6 11°; N4-C5-C7-C8 27° | 7.7
4: H13-N1-C2-Br3 -171°; N1-C2-N4-C5 -72°; C2-N4-C5-O6 6°; N4-C5-C7-C8 160° | 12.3
5: H13-N1-C2-Br3 179°; N1-C2-N4-C5 -151°; C2-N4-C5-O6 9°; N4-C5-C7-C8 -18° | 15.2

N[C@H](C=O)NC(=O)c1ccccc1:

1: H14-N1-C2-C3 -170°; N1-C2-C3-O4 -132°; N1-C2-N5-C6 -71°; C2-N5-C6-O7 5°; N5-C6-C8-C9 163° | 0.0
2: H14-N1-C2-C3 -14°; N1-C2-C3-O4 13°; N1-C2-N5-C6 -153°; C2-N5-C6-O7 -7°; N5-C6-C8-C9 18°; hydrogen bond N1-H···O4 2.18 Å | 10.3
3: H14-N1-C2-C3 69°; N1-C2-C3-O4 -168°; N1-C2-N5-C6 69°; C2-N5-C6-O7 -8°; N5-C6-C8-C9 -160° | 12.8

N[C@H](CO)NC(=O)c1ccccc1:

1: H14-N1-C2-C3 72°; N1-C2-C3-O4 54°; C2-C3-O4-H19 -38°; N1-C2-N5-C6 -67°; C2-N5-C6-O7 -2°; hydrogen bond O4-H···N1 2.20 Å | 0.0
2: H14-N1-C2-C3 -170°; N1-C2-C3-O4 -64°; C2-C3-O4-H19 81°; N1-C2-N5-C6 -70°; C2-N5-C6-O7 -6° | 1.9